Bond lengths and angles, calculated (gas phase, atoms numbered as in the SMILES, hydrogens last)

N#Cc1ccc(CSSC[SiH3])cc1

bond: length (Å)
N1#C2: 1.158
C2-C3: 1.434
C3:C4: 1.394
C4:C5: 1.389
C5:C6: 1.394
C6-C7: 1.493
C7-S8: 1.832
S8-S9: 2.032
S9-C10: 1.809
C10-Si11: 1.881
C6:C12: 1.397
C12:C13: 1.385
C13:C3: 1.399

angle: value (degrees)
N1-C2-C3: 179.9
C2-C3-C4: 119.9
C2-C3-C13: 119.9
C4-C3-C13: 120.2
C3-C4-C5: 119.6
C4-C5-C6: 120.7
C5-C6-C7: 120.1
C5-C6-C12: 119.2
C7-C6-C12: 120.6
C6-C7-S8: 112.3
C7-S8-S9: 102.8
S8-S9-C10: 104.4
S9-C10-Si11: 109.6
C6-C12-C13: 120.7

N#Cc1ccc(CSSCc2ccco2)cc1

bond: length (Å)
N1#C2: 1.158
C2-C3: 1.434
C3:C4: 1.394
C4:C5: 1.388
C5:C6: 1.394
C6-C7: 1.494
C7-S8: 1.833
S8-S9: 2.023
S9-C10: 1.835
C10-C11: 1.473
C11:C12: 1.358
C12:C13: 1.432
C13:C14: 1.355
C14:O15: 1.362
C6:C16: 1.397
C16:C17: 1.384
C17:C3: 1.398
O15:C11: 1.364

angle: value (degrees)
N1-C2-C3: 179.9
C2-C3-C4: 119.9
C2-C3-C17: 119.9
C4-C3-C17: 120.2
C3-C4-C5: 119.7
C4-C5-C6: 120.6
C5-C6-C7: 120.2
C5-C6-C16: 119.2
C7-C6-C16: 120.5
C6-C7-S8: 112.9
C7-S8-S9: 103.5
S8-S9-C10: 102.8
S9-C10-C11: 113.7
C10-C11-C12: 132.5

NC(=O)CSSCC1CCC1

bond: length (Å)
N1-C2: 1.354
C2=O3: 1.215
C2-C4: 1.521
C4-S5: 1.810
S5-S6: 2.036
S6-C7: 1.817
C7-C8: 1.507
C8-C9: 1.548
C9-C10: 1.544
C10-C11: 1.545
C11-C8: 1.544

angle: value (degrees)
N1-C2-O3: 123.6
N1-C2-C4: 116.3
O3-C2-C4: 119.9
C2-C4-S5: 116.9
C4-S5-S6: 102.0
S5-S6-C7: 102.4
S6-C7-C8: 113.6
C7-C8-C9: 117.9
C7-C8-C11: 118.7
C9-C8-C11: 88.3
C8-C9-C10: 88.1
C9-C10-C11: 88.4
C10-C11-C8: 88.2